# Geometry and vibrations, computed (isolated molecules, Å, at the energy minimum)

## C=C(C)CC(=O)/C=C(/O)CCO, C9H14O3

26
C9H14O3
H 1.7303 -2.8185 1.8822
H -0.1525 -2.0223 3.2606
H -2.5391 1.4840 -3.0601
H -2.4129 2.6990 -1.0022
O 1.4407 0.8734 0.5336
O 0.0629 -0.0590 2.8425
H -1.0642 0.5772 -3.7106
H 0.9612 0.5650 -2.5377
H 1.3857 -1.3392 3.7938
C 0.1891 -0.9334 -0.3811
H 2.1622 -1.1454 1.4748
C 0.6467 -1.3339 2.9870
H 1.2716 2.0515 -1.6112
C 0.8245 0.3797 -0.4038
H -0.8913 -3.0579 -0.1927
H -0.4946 -1.1477 -1.1949
C 0.4028 -1.8833 0.5543
C -1.3883 2.4149 -0.7743
C 1.3392 -1.8149 1.7110
H -0.7956 3.3198 -0.6320
H 0.6262 0.4516 2.2472
C 0.6378 1.1682 -1.6885
O -0.2498 -3.0658 0.5240
H -1.3807 1.8814 0.1782
C -1.5075 1.1855 -2.9337
C -0.8046 1.5701 -1.8664

Frequencies (harmonic, cm-1): 25, 31, 63, 103, 128, 148, 174, 194, 204, 229, 335, 360, 396, 414, 439, 488, 495, 519, 544, 619, 667, 698, 762, 809, 828, 862, 886, 917, 944, 962, 999, 1011, 1045, 1063, 1070, 1115, 1141, 1179, 1223, 1232, 1270, 1289, 1318, 1343, 1364, 1392, 1422, 1448, 1450, 1471, 1472, 1489, 1491, 1500, 1530, 1648, 1701, 1726, 3015, 3031, 3050, 3067, 3086, 3092, 3112, 3132, 3138, 3141, 3155, 3230, 3720, 3806
Zero-point energy: 5.977 eV
Entropy at 298.15 K (vibrations below 60 cm^-1 counted as 60): 478.0 J/(mol K)
Rotational constants (GHz): 1.467, 0.545, 0.478

## C=C(C)CC(=O)/C=C(/O)CF, C8H11FO2

22
C8H11FO2
H -2.1296 -2.1657 0.2224
O -0.0893 -2.5375 -2.1309
H -0.8433 -3.2073 0.8404
H 0.8286 1.0549 2.2333
C 1.5742 2.5543 -0.4979
C -1.2954 -2.8009 -0.0588
C 1.0281 0.8181 1.1882
C 0.3928 -0.9676 -0.4836
H 1.3117 3.3927 -1.1282
H 2.5962 2.2024 -0.5341
H -1.4351 1.6495 0.0817
C 0.2077 -0.4149 0.8512
F -1.7885 -3.8622 -0.8226
H -0.9212 3.3044 -0.2722
C -0.2879 -2.0530 -0.8975
H 1.0861 -0.4968 -1.1656
H -0.6599 -3.3079 -2.2421
H 2.0868 0.5787 1.0737
O -0.5707 -0.8961 1.6653
H -1.0122 2.7239 1.3991
C 0.6722 1.9831 0.3021
C -0.7512 2.4481 0.3762

Frequencies (harmonic, cm-1): 24, 33, 60, 108, 167, 180, 185, 193, 312, 346, 366, 394, 415, 489, 514, 568, 584, 643, 694, 766, 840, 842, 865, 918, 940, 962, 1000, 1028, 1038, 1048, 1069, 1134, 1213, 1246, 1267, 1289, 1322, 1356, 1374, 1419, 1450, 1455, 1470, 1479, 1490, 1499, 1660, 1704, 1736, 3031, 3047, 3091, 3108, 3108, 3132, 3143, 3166, 3205, 3232, 3762
Zero-point energy: 4.846 eV
Entropy at 298.15 K (vibrations below 60 cm^-1 counted as 60): 452.7 J/(mol K)
Rotational constants (GHz): 2.149, 0.533, 0.484

## C=C(C)CC(=O)/C=C(\O)CF, C8H11FO2

22
C8H11FO2
H 1.7485 -1.2554 -1.6572
C -0.3909 2.0316 2.7612
H 0.2999 2.7131 3.2575
C 1.1329 -0.2710 0.1019
C -1.0441 0.0050 -2.6398
H -0.3222 1.3793 0.0919
H -1.9040 -2.2770 -1.6901
C 1.0499 -0.4604 -1.3967
H -0.6281 0.9368 -2.9980
H -0.9000 -2.1243 -0.2422
H 1.3707 0.4653 -1.8769
H 1.6143 -0.3863 2.2922
C 0.3842 0.9790 2.0360
F -1.1804 2.7506 1.8951
C 0.3260 0.7702 0.6991
C -0.3468 -0.8060 -1.8429
O 1.1414 0.2740 2.8646
O 1.8731 -0.9949 0.7805
C -0.8910 -2.1063 -1.3336
H -0.2608 -2.9361 -1.6574
H -1.0267 1.5624 3.5118
H -2.0458 -0.2497 -2.9570

Frequencies (harmonic, cm-1): 13, 52, 67, 96, 146, 166, 182, 187, 276, 366, 369, 408, 472, 492, 538, 563, 636, 696, 764, 816, 859, 918, 920, 940, 955, 967, 1001, 1043, 1047, 1070, 1114, 1152, 1198, 1268, 1268, 1299, 1328, 1383, 1420, 1422, 1451, 1469, 1475, 1490, 1500, 1500, 1659, 1700, 1711, 3031, 3050, 3064, 3091, 3111, 3116, 3132, 3143, 3185, 3233, 3244
Zero-point energy: 4.850 eV
Entropy at 298.15 K (vibrations below 60 cm^-1 counted as 60): 452.5 J/(mol K)
Rotational constants (GHz): 1.564, 0.647, 0.515

## C=C(C)CC(=O)/C=C(/O)OC(C)=O, C9H12O4

25
C9H12O4
H 1.4452 1.8167 1.5193
O -0.8869 -2.4379 0.3896
H -3.0049 -2.5266 -0.1493
H -0.6849 3.9687 -1.2646
C 1.1231 1.9296 -1.2864
C -0.5845 3.4591 -0.3163
H -1.9631 0.7165 0.5255
O 0.3237 -1.8149 -1.4253
O 1.0114 -0.5824 1.1678
H -0.2594 2.1604 1.8888
H 1.6651 -3.1190 0.9333
C 0.2326 -2.4898 -0.4500
C 0.1313 0.2492 1.0000
C 1.1817 -3.5233 0.0463
H -1.1953 3.8068 0.5058
C -1.6587 -1.3240 0.3479
O -2.9389 -1.5918 0.0683
C 0.2693 2.4446 -0.1666
H 2.1778 1.9551 -1.0072
H 1.9192 -3.7320 -0.7200
C -1.2386 -0.0779 0.6155
H 0.8813 0.8884 -1.5118
H 0.6464 -4.4270 0.3259
H 0.9849 2.5202 -2.1892
C 0.4223 1.7313 1.1527

Frequencies (harmonic, cm-1): 29, 46, 63, 91, 104, 119, 137, 163, 195, 202, 226, 328, 345, 368, 376, 406, 440, 494, 518, 552, 592, 633, 684, 704, 760, 818, 857, 858, 914, 922, 956, 988, 998, 1028, 1048, 1069, 1072, 1134, 1184, 1210, 1232, 1287, 1317, 1342, 1403, 1422, 1438, 1450, 1469, 1479, 1487, 1492, 1501, 1670, 1704, 1754, 1864, 3028, 3047, 3070, 3089, 3108, 3130, 3142, 3152, 3185, 3222, 3231, 3822
Zero-point energy: 5.404 eV
Entropy at 298.15 K (vibrations below 60 cm^-1 counted as 60): 500.3 J/(mol K)
Rotational constants (GHz): 1.241, 0.536, 0.462